# Bond lengths and angles (computed, gas phase, atoms numbered as in the SMILES, hydrogens last)

## C=CC[SiH2]CO

bond	length (Å)
C1=C2	1.336
C2-C3	1.495
C3-Si4	1.884
Si4-C5	1.883
C5-O6	1.431

angle	value (degrees)
C1-C2-C3	124.9
C2-C3-Si4	112.5
C3-Si4-C5	109.9
Si4-C5-O6	112.6

## O=C[C@H](/C=C/c1ccccc1)c1ccc(F)cc1

bond	length (Å)
O1=C2	1.205
C2-C3	1.520
C3-C4	1.502
C4=C5	1.336
C5-C6	1.468
C6:C7	1.400
C7:C8	1.387
C8:C9	1.393
C9:C10	1.389
C10:C11	1.390
C3-C12	1.510
C12:C13	1.392
C13:C14	1.391
C14:C15	1.382
C15-F16	1.342
C15:C17	1.384
C17:C18	1.389
C11:C6	1.397
C18:C12	1.396

angle	value (degrees)
O1-C2-C3	124.8
C2-C3-C4	111.5
C2-C3-C12	108.9
C4-C3-C12	115.1
C3-C4-C5	124.7
C4-C5-C6	125.9
C5-C6-C7	122.9
C5-C6-C11	118.7
C7-C6-C11	118.4
C6-C7-C8	120.6
C7-C8-C9	120.4
C8-C9-C10	119.5
C9-C10-C11	120.0
C10-C11-C6	121.1